Enthalpies of isomers of C8H12O2S3, calculated (gas phase, 298.15 K, from a machine-learned potential, ±0.2 kcal/mol)

isomer	relative enthalpy (kcal/mol)
C#C[C@H]1CS[C@@H](S)[C@@H](S(C)(=O)=O)C1	0.0
C#C[C@H]1CS[C@H](S)[C@H](S(C)(=O)=O)C1	0.2
C#C[C@H]1CS[C@H](S)[C@@H](S(C)(=O)=O)C1	0.8
C#C[C@H]1CS[C@@H](S)[C@H](S(C)(=O)=O)C1	0.9